Conformers (calculated, isolated molecules, atoms numbered as in the SMILES, hydrogens last, ±0.4 kJ/mol)

OB(O)c1ccc(B(O)O)o1

conformer: shape | energy above the lowest (kJ/mol)
- 1: H12-O1-B2-O3 -180°; O1-B2-O3-H13 0°; O1-B2-C4-C5 -179°; C6-C7-B8-O9 -179°; C7-B8-O9-H16 0° | 0.0
- 2: H12-O1-B2-O3 0°; O1-B2-O3-H13 179°; O1-B2-C4-C5 179°; C6-C7-B8-O9 -179°; C7-B8-O9-H16 0° | 6.4
- 3: H12-O1-B2-O3 180°; O1-B2-O3-H13 180°; O1-B2-C4-C5 180°; C6-C7-B8-O9 -180°; C7-B8-O9-H16 0° | 9.3

CC(=O)Nc1cccc(CC[N+](=O)[O-])c1

- 1: C1-C2-N4-C5 176°; C2-N4-C5-C6 -177°; C8-C9-C10-C11 97°; C9-C10-C11-N12 -63°; C10-C11-N12-O13 -53° | 0.0
- 2: C1-C2-N4-C5 178°; C2-N4-C5-C6 5°; C8-C9-C10-C11 90°; C9-C10-C11-N12 64°; C10-C11-N12-O13 -127° | 0.5
- 3: C1-C2-N4-C5 177°; C2-N4-C5-C6 -173°; C8-C9-C10-C11 99°; C9-C10-C11-N12 -178°; C10-C11-N12-O13 89° | 3.3
- 4: C1-C2-N4-C5 -177°; C2-N4-C5-C6 -1°; C8-C9-C10-C11 -84°; C9-C10-C11-N12 -179°; C10-C11-N12-O13 -86° | 4.5
- 5: C1-C2-N4-C5 -178°; C2-N4-C5-C6 -1°; C8-C9-C10-C11 85°; C9-C10-C11-N12 179°; C10-C11-N12-O13 90° | 4.5

CC(C)c1cncc(C(C)C)c1

- 1: C1-C2-C4-C5 118°; C7-C8-C9-C10 118° | 0.0
- 2: C1-C2-C4-C5 118°; C7-C8-C9-C10 -62° | 1.7
- 3: C1-C2-C4-C5 -62°; C7-C8-C9-C10 62° | 3.5

CN(C)/C=C\C(=O)OCOc1ccccc1

- 1: C1-N2-C4-C5 -165°; C4-C5-C6-O7 13°; C5-C6-O8-C9 179°; C6-O8-C9-O10 -84°; O8-C9-O10-C11 -74° | 0.0
- 2: C1-N2-C4-C5 15°; C4-C5-C6-O7 11°; C5-C6-O8-C9 -170°; C6-O8-C9-O10 83°; O8-C9-O10-C11 74° | 1.1
- 3: C1-N2-C4-C5 -167°; C4-C5-C6-O7 19°; C5-C6-O8-C9 179°; C6-O8-C9-O10 -122°; O8-C9-O10-C11 74° | 2.2

CO[C@@H]1CCC[C@@H](C(=O)O)S1

- 1: C1-O2-C3-C4 -168°; C6-C7-C8-O9 109°; C7-C8-O10-H23 178°; O2 on C3 axial; C8 on C7 equatorial | 0.0
- 2: C1-O2-C3-C4 -169°; C6-C7-C8-O9 -126°; C7-C8-O10-H23 180°; O2 on C3 axial; C8 on C7 equatorial | 1.5
- 3: C1-O2-C3-C4 -74°; C6-C7-C8-O9 4°; C7-C8-O10-H23 -180°; O2 on C3 axial; C8 on C7 equatorial | 13.4
- 4: C1-O2-C3-C4 51°; C6-C7-C8-O9 41°; C7-C8-O10-H23 -176°; O2 on C3 equatorial; C8 on C7 axial | 13.6
- 5: C1-O2-C3-C4 -73°; C6-C7-C8-O9 -96°; C7-C8-O10-H23 -178°; O2 on C3 axial; C8 on C7 equatorial | 16.3

CO[C@@H]1CCC[C@H](C(=O)O)S1

- 1: C1-O2-C3-C4 -166°; C6-C7-C8-O9 -14°; C7-C8-O10-H23 179°; O2 on C3 equatorial; C8 on C7 equatorial | 0.0
- 2: C1-O2-C3-C4 -170°; C6-C7-C8-O9 -9°; C7-C8-O10-H23 178° | 3.8
- 3: C1-O2-C3-C4 -169°; C6-C7-C8-O9 -106°; C7-C8-O10-H23 -178° | 6.1
- 4: C1-O2-C3-C4 -171°; C6-C7-C8-O9 140°; C7-C8-O10-H23 -178° | 7.6